Enthalpies of homolysis (calculated, isolated molecules, 298.15 K, some bonds left out, machine-learned potential, ±0.5 kcal/mol):

C=CNC(C=C)P(C)C

bond,radicals formed,enthalpy of homolysis (kcal/mol)
C-N,vinyl radical ([CH]=C) + C=CC([NH])P(C)C,96.5
C-N,C=C[NH] + C=C[CH]P(C)C,54.8
C-C,C=CN[CH]P(C)C + vinyl radical ([CH]=C),86.8
C-P,C=C[CH]NC=C + C[P]C,49.8
C-P,C=CNC(C=C)[P]C + methyl radical ([CH3]),74.9
C-H,[CH]=CNC(C=C)P(C)C + hydrogen atom ([H]),113.2
C-H,C=[C]NC(C=C)P(C)C + hydrogen atom ([H]),106.8
N-H,C=C[N]C(C=C)P(C)C + hydrogen atom ([H]),82.9
C-H,C=CN[C](C=C)P(C)C + hydrogen atom ([H]),78.6
C-H,C=[C]C(NC=C)P(C)C + hydrogen atom ([H]),107.6
C-H,[CH]=CC(NC=C)P(C)C + hydrogen atom ([H]),111.6
C-H,[CH2]P(C)C(C=C)NC=C + hydrogen atom ([H]),97.0

C#Cc1nnc(CN)o1

bond,radicals formed,enthalpy of homolysis (kcal/mol)
C-C,[C]#C + NCc1nn[c]o1,144.4
C-C,C#Cc1nn[c]o1 + [CH2]N,107.8
C-N,C#Cc1nnc([CH2])o1 + amino radical ([NH2]),75.0
C-H,[C]#Cc1nnc(CN)o1 + hydrogen atom ([H]),134.6
C-H,C#Cc1nnc([CH]N)o1 + hydrogen atom ([H]),79.4
N-H,C#Cc1nnc(C[NH])o1 + hydrogen atom ([H]),101.7

C#CC=CC1CC1C

bond,radicals formed,enthalpy of homolysis (kcal/mol)
C-C,[C]#C + [CH]=CC1CC1C,141.2
C-C,[CH]=CC#C + CC1[CH]C1,114.6
C-C,C#CC=CC1[CH]C1 + methyl radical ([CH3]),100.0
C-H,[C]#CC=CC1CC1C + hydrogen atom ([H]),128.9
C-H,C#C[C]=CC1CC1C + hydrogen atom ([H]),103.7
C-H,C#CC=[C]C1CC1C + hydrogen atom ([H]),109.8
C-H,C#CC=C[C]1CC1C + hydrogen atom ([H]),92.5
C-H,C#CC=CC1[CH]C1C + hydrogen atom ([H]),110.4
C-H,C#CC=CC1C[C]1C + hydrogen atom ([H]),106.4
C-H,C#CC=CC1CC1[CH2] + hydrogen atom ([H]),99.6

C=CC1CCC(N)C1

bond,radicals formed,enthalpy of homolysis (kcal/mol)
C-C,vinyl radical ([CH]=C) + NC1C[CH]CC1,97.4
C-N,C=CC1C[CH]CC1 + amino radical ([NH2]),83.5
C-H,[CH]=CC1CCC(N)C1 + hydrogen atom ([H]),111.1
C-H,C=[C]C1CCC(N)C1 + hydrogen atom ([H]),107.6
C-H,C=C[C]1CCC(N)C1 + hydrogen atom ([H]),81.5
C-H,C=CC1[CH]CC(N)C1 + hydrogen atom ([H]),96.7
C-H,C=CC1C[CH]C(N)C1 + hydrogen atom ([H]),97.1
C-H,C=CC1CC[C](N)C1 + hydrogen atom ([H]),90.1
N-H,C=CC1CCC([NH])C1 + hydrogen atom ([H]),99.8
C-H,C=CC1[CH]C(N)CC1 + hydrogen atom ([H]),97.5

COC(=O)C1CCCO1

bond,radicals formed,enthalpy of homolysis (kcal/mol)
C-O,methoxy radical (C[O]) + O=[C]C1CCCO1,99.3
C-C,CO[C]=O + [CH]1CCCO1,86.7
C-H,[CH2]OC(=O)C1CCCO1 + hydrogen atom ([H]),99.5
C-H,COC(=O)[C]1CCCO1 + hydrogen atom ([H]),84.0
C-H,COC(=O)C1[CH]CCO1 + hydrogen atom ([H]),98.2
C-H,COC(=O)C1C[CH]CO1 + hydrogen atom ([H]),98.3
C-H,COC(=O)C1CC[CH]O1 + hydrogen atom ([H]),94.5

CC(N)CO

bond,radicals formed,enthalpy of homolysis (kcal/mol)
C-C,methyl radical ([CH3]) + N[CH]CO,84.8
C-N,C[CH]CO + amino radical ([NH2]),88.7
C-C,C[CH]N + [CH2]O,82.2
C-O,[CH2]C(C)N + hydroxyl radical ([OH]),97.1
C-H,[CH2]C(N)CO + hydrogen atom ([H]),101.8
C-H,C[C](N)CO + hydrogen atom ([H]),92.8
N-H,CC([NH])CO + hydrogen atom ([H]),100.9
C-H,CC(N)[CH]O + hydrogen atom ([H]),93.8
O-H,CC(N)C[O] + hydrogen atom ([H]),106.3

CCCC=NCCO

bond,radicals formed,enthalpy of homolysis (kcal/mol)
C-C,methyl radical ([CH3]) + [CH2]CC=NCCO,89.6
C-C,ethyl radical ([CH2]C) + [CH2]C=NCCO,77.6
C-C,[CH2]CC + [CH]=NCCO,90.6
C-N,CCCC=[N] + [CH2]CO,77.0
C-C,[CH2]N=CCCC + [CH2]O,77.2
C-O,[CH2]CN=CCCC + hydroxyl radical ([OH]),96.5
C-H,[CH2]CCC=NCCO + hydrogen atom ([H]),101.3
C-H,C[CH]CC=NCCO + hydrogen atom ([H]),98.9
C-H,CC[CH]C=NCCO + hydrogen atom ([H]),88.2
C-H,CCC[C]=NCCO + hydrogen atom ([H]),97.1
C-H,CCCC=N[CH]CO + hydrogen atom ([H]),86.8
C-H,CCCC=NC[CH]O + hydrogen atom ([H]),94.9
O-H,CCCC=NCC[O] + hydrogen atom ([H]),106.3

OC1CCCCCNC1

bond,radicals formed,enthalpy of homolysis (kcal/mol)
C-O,hydroxyl radical ([OH]) + [CH]1CCCCCNC1,90.4
O-H,[O]C1CCCCCNC1 + hydrogen atom ([H]),104.9
C-H,O[C]1CCCCCNC1 + hydrogen atom ([H]),91.1
C-H,OC1[CH]CCCCNC1 + hydrogen atom ([H]),94.7
C-H,OC1C[CH]CCCNC1 + hydrogen atom ([H]),93.7
C-H,OC1CC[CH]CCNC1 + hydrogen atom ([H]),94.6
C-H,OC1CCC[CH]CNC1 + hydrogen atom ([H]),95.3
C-H,OC1CCCC[CH]NC1 + hydrogen atom ([H]),91.6
N-H,OC1CCCCC[N]C1 + hydrogen atom ([H]),90.4
C-H,OC1[CH]NCCCCC1 + hydrogen atom ([H]),90.9